# Geometry and vibrations (calculated, gas phase, Å, at the energy minimum)

## FC(F)[C@@H](CCCc1ncn[nH]1)c1cc[nH]n1, C10H13F2N5

30
FC(F)[C@@H](CCCc1ncn[nH]1)c1cc[nH]n1 C10H13F2N5
F -2.728 -1.217 -0.854
C -2.503 -1.574 0.436
F -3.664 -1.344 1.112
C -1.366 -0.780 1.049
C -0.003 -1.313 0.593
C 0.241 -1.305 -0.917
C 1.706 -1.540 -1.276
C 2.606 -0.387 -0.972
N 3.915 -0.353 -1.172
C 4.245 0.902 -0.772
N 3.238 1.639 -0.340
N 2.192 0.792 -0.482
C -1.541 0.699 0.840
C -2.698 1.485 1.022
C -2.298 2.772 0.748
N -0.989 2.709 0.430
N -0.507 1.457 0.479
H -2.317 -2.648 0.459
H -1.447 -0.975 2.122
H 0.102 -2.336 0.961
H 0.763 -0.729 1.102
H -0.358 -2.085 -1.386
H -0.099 -0.365 -1.352
H 1.795 -1.753 -2.342
H 2.091 -2.420 -0.757
H 5.251 1.284 -0.801
H 1.260 1.067 -0.172
H -3.679 1.154 1.305
H -2.832 3.705 0.753
H -0.373 3.461 0.183

Harmonic vibrations (cm^-1): 30, 35, 78, 88, 90, 114, 135, 145, 216, 242, 268, 284, 287, 293, 360, 472, 520, 533, 585, 647, 659, 664, 676, 690, 700, 777, 793, 806, 870, 877, 886, 906, 942, 959, 985, 988, 1014, 1037, 1061, 1077, 1084, 1098, 1109, 1130, 1140, 1171, 1192, 1212, 1225, 1238, 1271, 1304, 1310, 1319, 1348, 1354, 1362, 1375, 1400, 1410, 1415, 1428, 1462, 1484, 1496, 1504, 1510, 1513, 1521, 1575, 1619, 3032, 3043, 3048, 3058, 3087, 3088, 3092, 3108, 3266, 3271, 3293, 3375, 3677
Zero-point energy: 632.9 kJ/mol
Entropy at 298.15 K (vibrations below 60 cm^-1 counted as 60): 513.1 J/(mol K)
Rotational constants (GHz): 0.804, 0.300, 0.233

## CC(=O)Nc1ccc(C(=O)O)[nH]1, C7H8N2O3

20
CC(=O)Nc1ccc(C(=O)O)[nH]1 C7H8N2O3
C 0.384 -3.636 0.902
C 0.476 -2.138 0.776
O 1.305 -1.482 1.382
N -0.424 -1.571 -0.082
C -0.507 -0.215 -0.386
C -1.379 0.415 -1.258
C -1.062 1.789 -1.213
C -0.018 1.943 -0.324
C 0.722 3.105 0.125
O 1.629 3.074 0.924
O 0.291 4.249 -0.449
N 0.308 0.704 0.172
H 0.448 -3.898 1.954
H -0.532 -4.044 0.480
H 1.237 -4.079 0.393
H -1.083 -2.168 -0.547
H -2.143 -0.064 -1.846
H -1.534 2.585 -1.761
H 0.846 4.947 -0.082
H 1.034 0.486 0.839

Harmonic vibrations (cm^-1): 38, 65, 70, 102, 115, 160, 209, 320, 334, 374, 433, 483, 533, 545, 582, 612, 621, 670, 697, 702, 776, 783, 792, 877, 965, 982, 1012, 1040, 1059, 1062, 1126, 1210, 1247, 1272, 1321, 1392, 1407, 1437, 1466, 1479, 1500, 1551, 1565, 1648, 1744, 1785, 3059, 3139, 3159, 3251, 3273, 3599, 3662, 3785
Zero-point energy: 401.3 kJ/mol
Entropy at 298.15 K (vibrations below 60 cm^-1 counted as 60): 445.8 J/(mol K)
Rotational constants (GHz): 2.226, 0.511, 0.416

## c1cc2c(cn1)CCC[C@@H]2Cn1cncn1, C12H14N4

30
c1cc2c(cn1)CCC[C@@H]2Cn1cncn1 C12H14N4
C -0.514 -0.963 2.694
C -0.781 -0.896 1.336
C 0.259 -0.642 0.440
C 1.544 -0.490 0.965
C 1.695 -0.572 2.351
N 0.707 -0.796 3.214
C 2.758 -0.302 0.090
C 2.400 0.176 -1.310
C 1.257 -0.665 -1.869
C -0.016 -0.505 -1.038
C -0.669 0.851 -1.350
N -1.959 1.004 -0.717
C -2.314 1.771 0.326
N -3.569 1.545 0.665
C -3.940 0.592 -0.227
N -3.001 0.225 -1.083
H -1.312 -1.157 3.400
H -1.791 -1.047 0.977
H 2.682 -0.449 2.783
H 3.277 -1.262 0.012
H 3.454 0.386 0.570
H 2.113 1.230 -1.281
H 3.272 0.108 -1.961
H 1.051 -0.402 -2.908
H 1.555 -1.716 -1.860
H -0.741 -1.266 -1.330
H -0.047 1.675 -1.004
H -0.809 0.946 -2.427
H -1.637 2.463 0.797
H -4.925 0.159 -0.254

Harmonic vibrations (cm^-1): 42, 64, 71, 111, 116, 196, 210, 285, 328, 353, 353, 397, 434, 464, 484, 581, 609, 627, 663, 691, 744, 765, 775, 814, 856, 864, 868, 888, 907, 935, 951, 970, 978, 993, 1002, 1026, 1043, 1080, 1105, 1112, 1166, 1170, 1183, 1207, 1209, 1227, 1237, 1244, 1276, 1285, 1306, 1309, 1334, 1350, 1371, 1374, 1383, 1386, 1395, 1407, 1448, 1484, 1489, 1490, 1500, 1508, 1527, 1551, 1609, 1640, 3021, 3033, 3038, 3062, 3066, 3078, 3081, 3092, 3125, 3146, 3173, 3189, 3264, 3271
Zero-point energy: 660.7 kJ/mol
Entropy at 298.15 K (vibrations below 60 cm^-1 counted as 60): 466.3 J/(mol K)
Rotational constants (GHz): 0.863, 0.462, 0.336

## CP(C)c1ccc(-c2ccccc2)[nH]1, C12H14NP

28
CP(C)c1ccc(-c2ccccc2)[nH]1 C12H14NP
C 1.386 -0.317 -3.957
P 1.033 -1.532 -2.625
C -0.325 -2.462 -3.441
C 0.082 -0.505 -1.485
C -1.052 0.279 -1.616
C -1.342 0.841 -0.352
C -0.378 0.397 0.536
C -0.192 0.674 1.958
C -1.284 1.048 2.749
C -1.119 1.320 4.100
C 0.137 1.212 4.691
C 1.228 0.839 3.915
C 1.066 0.578 2.559
N 0.473 -0.407 -0.170
H 1.842 -0.836 -4.800
H 2.091 0.428 -3.592
H 0.480 0.187 -4.295
H -0.766 -3.158 -2.729
H 0.088 -3.035 -4.272
H -1.102 -1.798 -3.817
H -1.603 0.432 -2.528
H -2.143 1.520 -0.116
H -2.266 1.109 2.301
H -1.974 1.606 4.696
H 0.263 1.420 5.744
H 2.210 0.763 4.361
H 1.933 0.326 1.963
H 1.235 -0.931 0.223

Harmonic vibrations (cm^-1): 19, 40, 80, 90, 121, 170, 201, 205, 232, 264, 283, 317, 368, 409, 446, 476, 514, 551, 626, 648, 684, 689, 694, 705, 725, 770, 792, 831, 854, 865, 890, 918, 924, 940, 969, 976, 986, 1003, 1016, 1048, 1063, 1087, 1101, 1173, 1188, 1202, 1260, 1304, 1316, 1328, 1332, 1354, 1394, 1447, 1464, 1466, 1474, 1476, 1481, 1491, 1532, 1602, 1629, 1657, 3030, 3032, 3118, 3119, 3132, 3133, 3172, 3182, 3191, 3198, 3209, 3237, 3253, 3654
Zero-point energy: 603.0 kJ/mol
Entropy at 298.15 K (vibrations below 60 cm^-1 counted as 60): 486.7 J/(mol K)
Rotational constants (GHz): 1.886, 0.263, 0.247

## CCCNC(=O)Cc1cccs1, C9H13NOS

25
CCCNC(=O)Cc1cccs1 C9H13NOS
C 0.257 -0.615 2.759
C 0.654 0.850 2.645
C -0.213 1.619 1.656
N -0.107 1.109 0.302
C 0.937 1.437 -0.491
O 1.798 2.236 -0.167
C 0.965 0.780 -1.871
C 0.142 -0.457 -2.027
C -1.111 -0.578 -2.565
C -1.624 -1.904 -2.499
C -0.749 -2.769 -1.907
S 0.695 -1.978 -1.437
H -0.782 -0.716 3.076
H 0.879 -1.135 3.486
H 0.369 -1.127 1.803
H 0.571 1.337 3.619
H 1.694 0.940 2.331
H 0.083 2.666 1.636
H -1.262 1.562 1.948
H -0.727 0.382 -0.009
H 0.617 1.532 -2.580
H 2.015 0.597 -2.095
H -1.640 0.257 -3.001
H -2.590 -2.201 -2.877
H -0.871 -3.824 -1.735

Harmonic vibrations (cm^-1): 20, 40, 56, 61, 99, 122, 226, 249, 266, 284, 338, 383, 451, 483, 506, 577, 615, 622, 670, 712, 734, 763, 777, 843, 856, 871, 885, 917, 939, 959, 1019, 1060, 1097, 1108, 1136, 1158, 1176, 1219, 1270, 1287, 1295, 1318, 1324, 1385, 1395, 1401, 1422, 1463, 1481, 1482, 1495, 1509, 1517, 1563, 1578, 1740, 3030, 3044, 3055, 3063, 3086, 3108, 3117, 3118, 3120, 3206, 3225, 3255, 3632
Zero-point energy: 546.0 kJ/mol
Entropy at 298.15 K (vibrations below 60 cm^-1 counted as 60): 472.3 J/(mol K)
Rotational constants (GHz): 1.235, 0.534, 0.449

## NC(=O)c1cccc(CCC(F)(F)F)c1, C10H10F3NO

25
NC(=O)c1cccc(CCC(F)(F)F)c1 C10H10F3NO
N -0.406 1.388 4.141
C -0.933 0.955 2.957
O -2.132 0.865 2.778
C 0.055 0.570 1.901
C 1.376 0.229 2.185
C 2.235 -0.124 1.150
C 1.780 -0.128 -0.163
C 0.459 0.209 -0.460
C -0.046 0.166 -1.877
C -0.694 -1.183 -2.185
C -1.191 -1.267 -3.601
F -1.764 -2.450 -3.851
F -2.101 -0.321 -3.870
F -0.196 -1.116 -4.488
C -0.396 0.548 0.583
H -1.065 1.764 4.800
H 0.532 1.738 4.173
H 1.731 0.204 3.206
H 3.258 -0.398 1.368
H 2.455 -0.396 -0.965
H 0.777 0.338 -2.569
H -0.777 0.960 -2.032
H 0.017 -1.996 -2.042
H -1.545 -1.362 -1.529
H -1.430 0.807 0.393

Harmonic vibrations (cm^-1): 15, 33, 48, 80, 105, 150, 161, 186, 252, 327, 367, 377, 382, 392, 416, 490, 519, 545, 552, 570, 591, 624, 670, 709, 741, 762, 784, 822, 860, 914, 936, 947, 998, 1000, 1018, 1065, 1094, 1111, 1129, 1142, 1184, 1190, 1242, 1253, 1288, 1320, 1340, 1344, 1348, 1382, 1424, 1478, 1485, 1510, 1523, 1626, 1636, 1658, 1759, 3060, 3074, 3107, 3132, 3173, 3187, 3187, 3204, 3598, 3730
Zero-point energy: 498.4 kJ/mol
Entropy at 298.15 K (vibrations below 60 cm^-1 counted as 60): 493.3 J/(mol K)
Rotational constants (GHz): 1.254, 0.243, 0.215